Geometry, calculated (gas phase, Å, at the energy minimum):

**C#CC[C@@H](C=O)CO, C6H8O2**

Rotational constants (GHz): 3.523, 1.324, 1.070

16
C#CC[C@@H](C=O)CO C6H8O2
H -0.5795 1.7163 1.6153
C -0.1946 0.6992 1.6745
H -0.1169 1.7665 -0.8137
C -0.3939 -0.3878 -3.1669
C 0.0479 -1.4392 0.4034
H -0.0932 -2.0325 -0.5137
H -1.5157 -0.0543 0.1582
H -0.7329 0.1787 2.4697
C -0.1023 0.1315 -2.1190
H 1.4776 -0.0858 2.1861
O 1.1809 0.8057 1.9811
C 0.2211 0.7297 -0.8255
H 1.3010 0.7492 -0.6799
O 0.5793 -1.9287 1.3755
C -0.4380 -0.0118 0.3515
H -0.6409 -0.8366 -4.0967

**CC(=O)c1c(N[C@@](O)(c2ccsc2)S(N)(=O)=O)oc([N+](=O)[O-])c1O, C11H11N3O8S2**

Rotational constants (GHz): 0.359, 0.137, 0.120

35
CC(=O)c1c(N[C@@](O)(c2ccsc2)S(N)(=O)=O)oc([N+](=O)[O-])c1O C11H11N3O8S2
C -2.1253 4.1732 0.4378
C 1.2548 -0.7371 2.4791
H -3.4793 1.8667 -1.8401
H -0.2954 3.1019 0.8450
C 2.2259 -1.3595 3.4356
H 1.9016 -4.5115 0.9263
H -0.2963 0.7691 1.0797
S 0.6289 1.3434 -1.8040
O -0.2351 -1.8916 -0.6457
O 1.9024 -3.7239 1.5057
O -0.1633 -4.1084 -2.1708
H -2.0350 5.0541 1.0498
C -1.2392 3.1419 0.3226
H 1.7981 -2.2680 3.8589
H -0.3467 1.7973 -3.7523
O 0.8198 0.3986 2.6385
O -1.7022 0.1332 -1.8095
H -0.1568 3.1771 -2.7907
C 0.4723 -3.0163 -0.2969
N -0.5841 0.2039 0.2818
H 3.1316 -1.6546 2.9068
S -3.5019 3.9441 -0.5515
C -1.6991 2.1477 -0.5910
C 1.1301 -2.8404 0.8919
O 1.1524 -5.0860 -0.7161
C 0.0027 -1.0047 0.3296
C -2.9130 2.4565 -1.1405
O 1.1226 0.1111 -2.3329
N 0.4706 -4.1206 -1.1281
C -0.9503 0.8987 -0.9364
C 0.8247 -1.5174 1.3247
H 2.4600 -0.6496 4.2219
N 0.2161 2.2794 -3.0659
O 1.3992 2.1414 -0.9093
H -1.1909 -0.6497 -2.0540